Bond strengths (computed, isolated molecules, 298.15 K, machine-learned potential, ±0.5 kcal/mol):

**COC(=O)CC=NCBr**

bond  radicals formed           bond dissociation enthalpy (kcal/mol)
C-O   C[O] + O=[C]CC=NCBr       100.9
C-H   [CH2]OC(=O)CC=NCBr + [H]  99.8
C-H   COC(=O)C[C]=NCBr + [H]    99.7
C-O   [CH3] + [O]C(=O)CC=NCBr   89.3
C-C   [CH2]C(=O)OC + [CH]=NCBr  87.5
C-H   COC(=O)CC=N[CH]Br + [H]   86.9
C-H   COC(=O)[CH]C=NCBr + [H]   86.1
C-C   CO[C]=O + [CH2]C=NCBr     81.2
C-N   COC(=O)CC=[N] + [CH2]Br   74.4
C-Br  [CH2]N=CCC(=O)OC + [Br]   58.0

**COC(=O)CC=NCC(=O)OC**

bond  radicals formed                bond dissociation enthalpy (kcal/mol)
C-O   C[O] + COC(=O)CN=CC[C]=O       100.6
C-O   COC(=O)CC=NC[C]=O + C[O]       99.9
C-H   [CH2]OC(=O)CC=NCC(=O)OC + [H]  99.6
C-H   [CH2]OC(=O)CN=CCC(=O)OC + [H]  99.6
C-H   COC(=O)C[C]=NCC(=O)OC + [H]    99.3
C-O   [CH3] + COC(=O)CN=CCC([O])=O   88.7
C-O   COC(=O)CC=NCC([O])=O + [CH3]   88.1
C-C   [CH2]C(=O)OC + [CH]=NCC(=O)OC  86.7
C-H   COC(=O)[CH]C=NCC(=O)OC + [H]   86.6
C-H   COC(=O)[CH]N=CCC(=O)OC + [H]   85.9
C-C   CO[C]=O + [CH2]C=NCC(=O)OC     82.3
C-C   [CH2]N=CCC(=O)OC + CO[C]=O     79.9
C-N   COC(=O)CC=[N] + [CH2]C(=O)OC   69.9